Computed conformers (isolated molecules, atoms numbered as in the SMILES, hydrogens last, ±0.1 kcal/mol)

**COC(=O)[C@H]1SC[C@@H](C)C[C@@H]1SC**

conformer: shape | relative energy (kcal/mol)
1: C1-O2-C3-O4 3°; O2-C3-C5-S6 90°; C10-C11-S12-C13 80°; C3 on C5 axial; C9 on C8 equatorial; S12 on C11 axial | 0.00
2: C1-O2-C3-O4 3°; O2-C3-C5-S6 95°; C10-C11-S12-C13 159°; C3 on C5 axial; C9 on C8 equatorial; S12 on C11 axial | 0.15
3: C1-O2-C3-O4 0°; O2-C3-C5-S6 97°; C10-C11-S12-C13 128°; C3 on C5 equatorial; C9 on C8 axial; S12 on C11 equatorial | 0.40
4: C1-O2-C3-O4 3°; O2-C3-C5-S6 -63°; C10-C11-S12-C13 -70°; C3 on C5 equatorial; C9 on C8 axial; S12 on C11 equatorial | 0.60

**CC(=O)O[C@@H]1CC[C@H](c2ccco2)CC1**

1: C1-C2-O4-C5 179°; C2-O4-C5-C6 -82°; C7-C8-C9-C10 -6°; O4 on C5 axial; C9 on C8 equatorial | 0.00
2: C1-C2-O4-C5 -179°; C2-O4-C5-C6 -81°; C7-C8-C9-C10 118°; O4 on C5 axial; C9 on C8 equatorial | 0.44
3: C1-C2-O4-C5 180°; C2-O4-C5-C6 -82°; C7-C8-C9-C10 116°; O4 on C5 equatorial; C9 on C8 axial | 1.60
4: C1-C2-O4-C5 -179°; C2-O4-C5-C6 -156°; C7-C8-C9-C10 -64°; O4 on C5 equatorial; C9 on C8 axial | 2.31

**O=COC[SiH3]**

1: O1-C2-O3-C4 0°; C2-O3-C4-Si5 -180° | 0.00
2: O1-C2-O3-C4 0°; C2-O3-C4-Si5 -87° | 0.32
3: O1-C2-O3-C4 -180°; C2-O3-C4-Si5 180° | 4.87

**N[C@H](NO)[C@]12CCCC[C@@]1(N)CN2**

1: H14-N1-C2-N3 66°; N1-C2-N3-O4 54°; C2-N3-O4-H18 124°; N1-C2-C5-C6 64°; C9-C10-N11-H27 -27°; hydrogen bond N11-H···N1 2.20 Å | 0.00
2: H14-N1-C2-N3 -52°; N1-C2-N3-O4 62°; C2-N3-O4-H18 124°; N1-C2-C5-C6 60°; C9-C10-N11-H27 75°; hydrogen bond N1-H···N11 2.26 Å | 0.04
3: H14-N1-C2-N3 -55°; N1-C2-N3-O4 58°; C2-N3-O4-H18 126°; N1-C2-C5-C6 -61°; C9-C10-N11-H27 -51° | 1.00
4: H14-N1-C2-N3 -46°; N1-C2-N3-O4 -75°; C2-N3-O4-H18 127°; N1-C2-C5-C6 -167°; C9-C10-N11-H27 -49°; hydrogen bond N1-H···N11 2.11 Å; hydrogen bond N11-H···O4 2.30 Å; hydrogen bond N13-H···N1 2.29 Å | 1.96
5: H14-N1-C2-N3 51°; N1-C2-N3-O4 75°; C2-N3-O4-H18 -128°; N1-C2-C5-C6 59°; C9-C10-N11-H27 178° | 2.48

**N[C@H](NO)[C@@]12CCCC[C@]1(N)CN2**

1: H14-N1-C2-N3 -61°; N1-C2-N3-O4 65°; C2-N3-O4-H18 -129°; N1-C2-C5-C6 180°; C9-C10-N11-H27 -170°; hydrogen bond N11-H···N1 2.22 Å | 0.00
2: H14-N1-C2-N3 -66°; N1-C2-N3-O4 73°; C2-N3-O4-H18 -128°; N1-C2-C5-C6 73°; C9-C10-N11-H27 173° | 0.88
3: H14-N1-C2-N3 -73°; N1-C2-N3-O4 -44°; C2-N3-O4-H18 -61°; N1-C2-C5-C6 -168°; C9-C10-N11-H27 -54°; hydrogen bond O4-H···N13 1.93 Å; hydrogen bond N11-H···N1 2.16 Å | 1.04
4: H14-N1-C2-N3 83°; N1-C2-N3-O4 64°; C2-N3-O4-H18 -60°; N1-C2-C5-C6 -65°; C9-C10-N11-H27 -53°; hydrogen bond N1-H···N11 2.27 Å; hydrogen bond O4-H···N1 2.21 Å | 1.09
5: H14-N1-C2-N3 -53°; N1-C2-N3-O4 64°; C2-N3-O4-H18 -127°; N1-C2-C5-C6 166°; C9-C10-N11-H27 -70°; hydrogen bond N11-H···N1 2.12 Å | 1.74

**O[C@H]([C@H]1CCC[C@@H]2CC[C@H]2C1)[C@H]1CCCCCCN1**

1: H20-O1-C2-C3 154°; O1-C2-C3-C4 -54°; O1-C2-C12-C13 -174°; hydrogen bond O1-H···N19 2.05 Å | 0.00
2: H20-O1-C2-C3 163°; O1-C2-C3-C4 -71°; O1-C2-C12-C13 -179°; hydrogen bond O1-H···N19 2.03 Å | 0.11
3: H20-O1-C2-C3 95°; O1-C2-C3-C4 47°; O1-C2-C12-C13 -77°; hydrogen bond O1-H···N19 2.03 Å | 1.60
4: H20-O1-C2-C3 84°; O1-C2-C3-C4 60°; O1-C2-C12-C13 -66°; hydrogen bond O1-H···N19 2.17 Å | 1.77
5: H20-O1-C2-C3 131°; O1-C2-C3-C4 171°; O1-C2-C12-C13 -146°; hydrogen bond O1-H···N19 1.86 Å | 2.64